# Calculated vibrations (gas phase, harmonic)

## C=C/C=C(/C(=O)O)C(=O)c1ccc(OC)cc1, C13H12O4

Frequencies (harmonic, cm-1): 31, 52, 69, 76, 90, 123, 130, 170, 197, 227, 234, 253, 301, 325, 333, 366, 400, 426, 435, 466, 514, 543, 619, 636, 645, 699, 712, 743, 756, 810, 817, 825, 835, 862, 922, 953, 973, 975, 982, 993, 1027, 1028, 1074, 1098, 1134, 1182, 1189, 1213, 1220, 1246, 1285, 1304, 1329, 1334, 1345, 1392, 1449, 1452, 1463, 1481, 1509, 1516, 1554, 1616, 1622, 1646, 1672, 1675, 1816, 3031, 3104, 3151, 3158, 3167, 3194, 3199, 3203, 3214, 3226, 3249, 3496
Zero-point energy: 6.124 eV
Entropy at 298.15 K (vibrations below 60 cm^-1 counted as 60): 529.5 J/(mol K)
Rotational constants (GHz): 0.866, 0.251, 0.217

## C=C/C=C(/C(=O)O)C(=O)c1cccs1, C10H8O3S

Frequencies (harmonic, cm-1): 45, 54, 79, 83, 127, 148, 193, 207, 246, 264, 333, 377, 402, 438, 466, 510, 578, 643, 672, 686, 730, 740, 752, 767, 805, 809, 854, 876, 893, 937, 954, 974, 976, 1028, 1057, 1090, 1104, 1215, 1244, 1264, 1288, 1329, 1384, 1396, 1442, 1453, 1463, 1556, 1621, 1658, 1675, 1818, 3151, 3158, 3194, 3221, 3233, 3250, 3250, 3520
Zero-point energy: 4.320 eV
Entropy at 298.15 K (vibrations below 60 cm^-1 counted as 60): 476.7 J/(mol K)
Rotational constants (GHz): 0.875, 0.455, 0.345

## C=C/C=C(\C(=O)O)C(=O)c1cccs1, C10H8O3S

Frequencies (harmonic, cm-1): 46, 56, 76, 90, 127, 160, 174, 214, 271, 275, 319, 363, 413, 449, 470, 522, 580, 620, 659, 686, 732, 739, 769, 795, 818, 830, 843, 875, 886, 936, 956, 977, 983, 1041, 1066, 1097, 1114, 1216, 1235, 1264, 1314, 1320, 1377, 1394, 1447, 1456, 1471, 1555, 1620, 1655, 1671, 1811, 3146, 3156, 3222, 3227, 3234, 3249, 3251, 3453
Zero-point energy: 4.325 eV
Entropy at 298.15 K (vibrations below 60 cm^-1 counted as 60): 475.7 J/(mol K)
Rotational constants (GHz): 0.956, 0.410, 0.312

## C=C/C=C(/C(=O)O)C(F)F, C6H6F2O2

Frequencies (harmonic, cm-1): 50, 59, 108, 135, 195, 206, 256, 327, 378, 417, 515, 552, 576, 604, 683, 685, 788, 917, 952, 969, 1005, 1022, 1025, 1089, 1146, 1188, 1240, 1333, 1344, 1392, 1399, 1460, 1472, 1640, 1689, 1783, 3151, 3155, 3184, 3212, 3250, 3781
Zero-point energy: 3.120 eV
Entropy at 298.15 K (vibrations below 60 cm^-1 counted as 60): 414.4 J/(mol K)
Rotational constants (GHz): 1.590, 1.061, 0.718

## C=C/C=C(/C(=O)O)N(C)C, C7H11NO2

Frequencies (harmonic, cm-1): 20, 79, 125, 135, 190, 202, 216, 224, 258, 334, 349, 408, 427, 507, 531, 607, 684, 698, 762, 805, 939, 955, 958, 980, 1043, 1071, 1072, 1120, 1168, 1191, 1222, 1239, 1289, 1303, 1356, 1404, 1438, 1453, 1473, 1489, 1500, 1517, 1532, 1636, 1686, 1778, 3006, 3011, 3084, 3087, 3120, 3122, 3147, 3190, 3199, 3244, 3778
Zero-point energy: 4.734 eV
Entropy at 298.15 K (vibrations below 60 cm^-1 counted as 60): 430.7 J/(mol K)
Rotational constants (GHz): 1.676, 1.027, 0.729

## C=C/C=C(\C(=O)O)N(C)C, C7H11NO2

Frequencies (harmonic, cm-1): 52, 116, 127, 159, 180, 210, 250, 277, 318, 352, 362, 400, 437, 525, 582, 630, 677, 751, 787, 810, 911, 932, 935, 986, 1034, 1076, 1113, 1127, 1184, 1192, 1220, 1250, 1318, 1328, 1350, 1406, 1448, 1461, 1477, 1492, 1507, 1512, 1530, 1637, 1685, 1826, 2985, 3000, 3092, 3096, 3139, 3142, 3144, 3166, 3216, 3245, 3637
Zero-point energy: 4.761 eV
Entropy at 298.15 K (vibrations below 60 cm^-1 counted as 60): 420.4 J/(mol K)
Rotational constants (GHz): 1.668, 1.063, 0.718